**Computed tautomers (isolated molecules, 298.15 K, machine-learned potential, ±0.7 kcal/mol)**

| tautomer A | tautomer B | ΔH (A to B) (kcal/mol) | ΔG (A to B) (kcal/mol) |
| --- | --- | --- | --- |
| C=C(O)NC1CCC([N+](=O)[O-])CC1C(C)C | CC(=O)NC1CCC([N+](=O)[O-])CC1C(C)C | -26.3 | -27.4 |
| CC(O)=NC1CCC([N+](=O)[O-])CC1C(C)C | CC(=O)NC1CCC([N+](=O)[O-])CC1C(C)C | -11.9 | -12.1 |
| CC(O)=NC1CCC(=[N+]([O-])O)CC1C(C)C | CC(=O)NC1CCC([N+](=O)[O-])CC1C(C)C | -25.6 | -26.2 |
| C=C(O)NC1CCC(=[N+]([O-])O)CC1C(C)C | CC(=O)NC1CCC([N+](=O)[O-])CC1C(C)C | -37.7 | -38.3 |